# Calculated enthalpies of homolysis (isolated molecules, 298.15 K, ±0.5 kcal/mol)

## C=C(C)C=C[N+](=O)[O-]

{"bond": "C-N", "radicals_formed": "[CH]=CC(=C)C + O=[N+][O-]", "enthalpy_of_homolysis_kcal_per_mol": 72.4}
{"bond": "C-C", "radicals_formed": "C=[C]C=C[N+](=O)[O-] + [CH3] (methyl radical)", "enthalpy_of_homolysis_kcal_per_mol": 91.0}
{"bond": "C-H", "radicals_formed": "[CH2]C(=C)C=C[N+](=O)[O-] + [H] (hydrogen atom)", "enthalpy_of_homolysis_kcal_per_mol": 91.4}
{"bond": "C-H", "radicals_formed": "C=C(C)[C]=C[N+](=O)[O-] + [H] (hydrogen atom)", "enthalpy_of_homolysis_kcal_per_mol": 105.4}
{"bond": "C-H", "radicals_formed": "[CH]=C(C)C=C[N+](=O)[O-] + [H] (hydrogen atom)", "enthalpy_of_homolysis_kcal_per_mol": 113.1}
{"bond": "C-H", "radicals_formed": "C=C(C)C=[C][N+](=O)[O-] + [H] (hydrogen atom)", "enthalpy_of_homolysis_kcal_per_mol": 116.8}
{"bond": "C-C", "radicals_formed": "C=[C]C + [CH]=C[N+](=O)[O-]", "enthalpy_of_homolysis_kcal_per_mol": 117.3}

## CC(C)c1cccnc1C(F)(F)F

{"bond": "C-C", "radicals_formed": "[CH3] (methyl radical) + C[CH]c1cccnc1C(F)(F)F", "enthalpy_of_homolysis_kcal_per_mol": 76.9}
{"bond": "C-H", "radicals_formed": "C[C](C)c1cccnc1C(F)(F)F + [H] (hydrogen atom)", "enthalpy_of_homolysis_kcal_per_mol": 91.5}
{"bond": "C-C", "radicals_formed": "C[CH]C (isopropyl radical) + FC(F)(F)c1[c]cccn1", "enthalpy_of_homolysis_kcal_per_mol": 101.0}
{"bond": "C-C", "radicals_formed": "CC(C)c1[c]nccc1 + F[C](F)F", "enthalpy_of_homolysis_kcal_per_mol": 101.5}
{"bond": "C-H", "radicals_formed": "[CH2]C(C)c1cccnc1C(F)(F)F + [H] (hydrogen atom)", "enthalpy_of_homolysis_kcal_per_mol": 101.6}
{"bond": "C-H", "radicals_formed": "CC(C)c1cc[c]nc1C(F)(F)F + [H] (hydrogen atom)", "enthalpy_of_homolysis_kcal_per_mol": 108.1}
{"bond": "C-H", "radicals_formed": "CC(C)c1[c]ccnc1C(F)(F)F + [H] (hydrogen atom)", "enthalpy_of_homolysis_kcal_per_mol": 111.8}
{"bond": "C-H", "radicals_formed": "CC(C)c1c[c]cnc1C(F)(F)F + [H] (hydrogen atom)", "enthalpy_of_homolysis_kcal_per_mol": 113.4}
{"bond": "C-F", "radicals_formed": "CC(C)c1cccnc1[C](F)F + [F] (fluorine atom)", "enthalpy_of_homolysis_kcal_per_mol": 120.3}

## CSC1(C)CSC1

{"bond": "C-S", "radicals_formed": "C[S] + C[C]1CSC1", "enthalpy_of_homolysis_kcal_per_mol": 72.3}
{"bond": "C-S", "radicals_formed": "[CH3] (methyl radical) + CC1([S])CSC1", "enthalpy_of_homolysis_kcal_per_mol": 73.9}
{"bond": "C-C", "radicals_formed": "CS[C]1CSC1 + [CH3] (methyl radical)", "enthalpy_of_homolysis_kcal_per_mol": 84.3}
{"bond": "C-H", "radicals_formed": "CSC1(C)[CH]SC1 + [H] (hydrogen atom)", "enthalpy_of_homolysis_kcal_per_mol": 92.3}
{"bond": "C-H", "radicals_formed": "[CH2]SC1(C)CSC1 + [H] (hydrogen atom)", "enthalpy_of_homolysis_kcal_per_mol": 93.4}
{"bond": "C-H", "radicals_formed": "[CH2]C1(SC)CSC1 + [H] (hydrogen atom)", "enthalpy_of_homolysis_kcal_per_mol": 102.2}